## Calculated isomers (gas phase, 298.15 K, machine-learned potential, ±1.1 kJ/mol)

### C7H9N

isomer	enthalpy above the lowest of these (kJ/mol)
C#C[C@@H](C=C)NC=C	270.2
C#CC(C)(C)CC#N	130.2
N#C/C=C\CC1CC1	116.2
C=CCn1cccc1	60.7
N#C[C@@H]1C=CCCC1	13.9
c1[nH]cc2c1CCC2	0.0

### C5H7F2NO2

isomer	enthalpy above the lowest of these (kJ/mol)
CCC(=O)O/N=C\C(F)F	10.9
CCC(=O)O/N=C/C(F)F	0.0

### C22H26

isomer	enthalpy above the lowest of these (kJ/mol)
C[C@@H](c1ccccc1)[C@@H]1CCC[C@H](/C=C\c2ccccc2)C1	25.1
C[C@@H](c1ccccc1)[C@@H]1CCC[C@@H](/C=C\c2ccccc2)C1	11.3
C[C@@H](c1ccccc1)[C@@H]1CCC[C@@H](/C=C/c2ccccc2)C1	6.4
C[C@@H](c1ccccc1)[C@H]1CCC[C@@H](/C=C/c2ccccc2)C1	0.0

### C7H8O3

isomer	enthalpy above the lowest of these (kJ/mol)
CC#C[C@@H]1O[C@@H]1C(=O)OC	4.8
CC#C[C@@H]1O[C@H]1C(=O)OC	0.0